Conformers (computed, isolated molecules, atoms numbered as in the SMILES, hydrogens last, ±0.1 kcal/mol):

**C[C@@H](CO)[C@H](CO)c1cc2ncncc2cc1C#N**

| conformer | shape | relative energy (kcal/mol) |
| --- | --- | --- |
| 1 | C1-C2-C3-O4 -161°; C2-C3-O4-H26 167°; C1-C2-C5-C6 -179°; C2-C5-C6-O7 75°; C5-C6-O7-H30 -77°; hydrogen bond O7-H···O4 1.85 Å | 0.00 |
| 2 | C1-C2-C3-O4 66°; C2-C3-O4-H26 81°; C1-C2-C5-C6 -172°; C2-C5-C6-O7 85°; C5-C6-O7-H30 -173°; hydrogen bond O4-H···O7 2.02 Å | 0.07 |
| 3 | C1-C2-C3-O4 69°; C2-C3-O4-H26 -177°; C1-C2-C5-C6 -172°; C2-C5-C6-O7 -55°; C5-C6-O7-H30 -70° | 0.83 |
| 4 | C1-C2-C3-O4 49°; C2-C3-O4-H26 59°; C1-C2-C5-C6 -54°; C2-C5-C6-O7 -63°; C5-C6-O7-H30 177°; hydrogen bond O4-H···O7 1.85 Å | 1.13 |
| 5 | C1-C2-C3-O4 -164°; C2-C3-O4-H26 -99°; C1-C2-C5-C6 74°; C2-C5-C6-O7 63°; C5-C6-O7-H30 179°; hydrogen bond O4-H···N19 2.16 Å | 1.42 |

**C[C@@H](CO)[C@@H](OCC(F)(F)F)c1nnns1**

| conformer | shape | relative energy (kcal/mol) |
| --- | --- | --- |
| 1 | C1-C2-C3-O4 69°; C2-C3-O4-H23 89°; C1-C2-C5-O6 68°; C2-C5-O6-C7 -156°; C5-O6-C7-C8 91°; hydrogen bond O4-H···N13 2.20 Å | 0.00 |
| 2 | C1-C2-C3-O4 175°; C2-C3-O4-H23 72°; C1-C2-C5-O6 -60°; C2-C5-O6-C7 -110°; C5-O6-C7-C8 -88° | 0.03 |
| 3 | C1-C2-C3-O4 69°; C2-C3-O4-H23 89°; C1-C2-C5-O6 67°; C2-C5-O6-C7 -157°; C5-O6-C7-C8 180°; hydrogen bond O4-H···N13 2.21 Å | 0.08 |
| 4 | C1-C2-C3-O4 -158°; C2-C3-O4-H23 -164°; C1-C2-C5-O6 66°; C2-C5-O6-C7 -164°; C5-O6-C7-C8 177° | 2.06 |
| 5 | C1-C2-C3-O4 -164°; C2-C3-O4-H23 -47°; C1-C2-C5-O6 179°; C2-C5-O6-C7 -159°; C5-O6-C7-C8 -170°; hydrogen bond O4-H···O6 2.03 Å | 2.51 |

**C[C@@H](CO)[C@H](OCC(F)(F)F)c1nnns1**

| conformer | shape | relative energy (kcal/mol) |
| --- | --- | --- |
| 1 | C1-C2-C3-O4 -173°; C2-C3-O4-H23 -166°; C1-C2-C5-O6 70°; C2-C5-O6-C7 91°; C5-O6-C7-C8 94° | 0.00 |
| 2 | C1-C2-C3-O4 -174°; C2-C3-O4-H23 -159°; C1-C2-C5-O6 64°; C2-C5-O6-C7 155°; C5-O6-C7-C8 171° | 0.17 |
| 3 | C1-C2-C3-O4 64°; C2-C3-O4-H23 -75°; C1-C2-C5-O6 174°; C2-C5-O6-C7 161°; C5-O6-C7-C8 174° | 0.40 |
| 4 | C1-C2-C3-O4 -175°; C2-C3-O4-H23 64°; C1-C2-C5-O6 -67°; C2-C5-O6-C7 149°; C5-O6-C7-C8 -92° | 0.91 |
| 5 | C1-C2-C3-O4 61°; C2-C3-O4-H23 164°; C1-C2-C5-O6 177°; C2-C5-O6-C7 173°; C5-O6-C7-C8 -84° | 1.89 |

**C[C@@H](CO)[C@]1(/C=N/c2nnns2)C[C@H](S(C)(=O)=O)C1**

| conformer | shape | relative energy (kcal/mol) |
| --- | --- | --- |
| 1 | C1-C2-C3-O4 57°; C2-C3-O4-H26 -175°; C1-C2-C5-C6 -61°; C2-C5-C6-N7 126°; C6-N7-C8-N9 -43° | 0.00 |
| 2 | C1-C2-C3-O4 -173°; C2-C3-O4-H26 -98°; C1-C2-C5-C6 46°; C2-C5-C6-N7 114°; C6-N7-C8-N9 -42°; hydrogen bond O4-H···O17 1.90 Å | 0.22 |
| 3 | C1-C2-C3-O4 -169°; C2-C3-O4-H26 -173°; C1-C2-C5-C6 174°; C2-C5-C6-N7 141°; C6-N7-C8-N9 -44° | 0.24 |
| 4 | C1-C2-C3-O4 -177°; C2-C3-O4-H26 -177°; C1-C2-C5-C6 -67°; C2-C5-C6-N7 -135°; C6-N7-C8-N9 -38° | 0.30 |
| 5 | C1-C2-C3-O4 173°; C2-C3-O4-H26 174°; C1-C2-C5-C6 -73°; C2-C5-C6-N7 120°; C6-N7-C8-N9 -41° | 0.37 |